## Calculated reaction enthalpies from bond strengths (gas phase, 298.15 K, bond dissociation enthalpies in kJ/mol, from a machine-learned potential, ±2 kJ/mol)

O=C1C=C(CF)C(=O)O1 + S (hydrogen sulfide) → FCS + O=C1C=CC(=O)O1
Broken: C-C in O=C1C=C(CF)C(=O)O1 464, S-H in S (hydrogen sulfide) 380
Formed: C-S in FCS 317, C-H in O=C1C=CC(=O)O1 498
ΔH = 844 - 815 = 29 kJ/mol